Conformers (computed, gas phase, atoms numbered as in the SMILES, hydrogens last, from a machine-learned potential, ±0.4 kJ/mol):

**O=C(O)/C=C/C=N/B(O)O**

conformer: shape | energy above the lowest (kJ/mol)
1: O1-C2-O3-H11 0°; O1-C2-C4-C5 0°; C4-C5-C6-N7 180°; C6-N7-B8-O9 137°; N7-B8-O9-H15 1° | 0.0
2: O1-C2-O3-H11 0°; O1-C2-C4-C5 179°; C4-C5-C6-N7 180°; C6-N7-B8-O9 138°; N7-B8-O9-H15 1° | 0.5
3: O1-C2-O3-H11 0°; O1-C2-C4-C5 0°; C4-C5-C6-N7 3°; C6-N7-B8-O9 -48°; N7-B8-O9-H15 -176° | 7.6
4: O1-C2-O3-H11 0°; O1-C2-C4-C5 -180°; C4-C5-C6-N7 -2°; C6-N7-B8-O9 90°; N7-B8-O9-H15 174° | 25.1
5: O1-C2-O3-H11 180°; O1-C2-C4-C5 0°; C4-C5-C6-N7 -180°; C6-N7-B8-O9 93°; N7-B8-O9-H15 -1° | 30.4

**O=C(O)/C=C\C=N\B(O)O**

1: O1-C2-O3-H11 0°; O1-C2-C4-C5 -4°; C4-C5-C6-N7 178°; C6-N7-B8-O9 -72°; N7-B8-O9-H15 -175° | 0.0
2: O1-C2-O3-H11 0°; O1-C2-C4-C5 2°; C4-C5-C6-N7 -180°; C6-N7-B8-O9 -91°; N7-B8-O9-H15 3° | 4.8
3: O1-C2-O3-H11 1°; O1-C2-C4-C5 -175°; C4-C5-C6-N7 -178°; C6-N7-B8-O9 -118°; N7-B8-O9-H15 0° | 5.2

**FC(F)(F)C[C@]12CNCC[C@H]1N2**

1: F1-C2-C5-C6 171°; C2-C5-C6-C7 70° | 0.0
2: F1-C2-C5-C6 71°; C2-C5-C6-C7 -55° | 3.0
3: F1-C2-C5-C6 -63°; C2-C5-C6-C7 -72° | 9.0
4: F1-C2-C5-C6 -59°; C2-C5-C6-C7 75° | 10.6
5: F1-C2-C5-C6 61°; C2-C5-C6-C7 -66° | 14.3

**FC(F)(F)C[C@]12CNCC[C@@H]1N2**

1: F1-C2-C5-C6 65°; C2-C5-C6-C7 -84°; C5 on C6 axial; N12 on C6 equatorial; N12 on C11 equatorial | 0.0
2: F1-C2-C5-C6 -55°; C2-C5-C6-C7 27° | 13.0
3: F1-C2-C5-C6 61°; C2-C5-C6-C7 -171° | 14.9

**CC(=O)NC1(C(=O)N[C@]2(C(N)=O)CCSC2)CCCCCC1**

1: C1-C2-N4-C5 177°; C2-N4-C5-C6 -73°; N4-C5-C6-O7 -118°; C5-C6-N8-C9 -164°; C6-N8-C9-C10 -71°; hydrogen bond N8-H···O3 1.86 Å | 0.0
2: C1-C2-N4-C5 172°; C2-N4-C5-C6 73°; N4-C5-C6-O7 128°; C5-C6-N8-C9 -164°; C6-N8-C9-C10 -73°; hydrogen bond N8-H···O3 1.82 Å | 3.9
3: C1-C2-N4-C5 -179°; C2-N4-C5-C6 -64°; N4-C5-C6-O7 162°; C5-C6-N8-C9 179°; C6-N8-C9-C10 -174°; hydrogen bond N8-H···O12 2.02 Å | 8.6
4: C1-C2-N4-C5 -169°; C2-N4-C5-C6 -76°; N4-C5-C6-O7 -140°; C5-C6-N8-C9 164°; C6-N8-C9-C10 -58°; hydrogen bond N8-H···O3 1.85 Å | 11.2

**CC(C)(C)n1nnc(C(=O)Nc2csnn2)n1**

1: C1-C2-N5-N6 -122°; N7-C8-C9-O10 -180°; C8-C9-N11-C12 -180°; C9-N11-C12-C13 0° | 0.0
2: C1-C2-N5-N6 -118°; N7-C8-C9-O10 1°; C8-C9-N11-C12 -180°; C9-N11-C12-C13 0° | 6.9